Reaction thermochemistry, computed (isolated molecules, 298.15 K, from a machine-learned potential, ±3 kJ/mol):

reaction: type; ΔH (kJ/mol)
COC1CC(S)CCC1=O + [H][H] -> COC1CC(S)CCC1O: hydrogenation of the C=O bond; -76.0
COC1CC(S)CCC1=O + O -> COC1CC(S)CCC1(O)O: hydration of the carbonyl group; -40.2